Conformers (computed, isolated molecules, atoms numbered as in the SMILES, hydrogens last, from a machine-learned potential, ±0.1 kcal/mol)

O=S(=O)(c1cncs1)[C@H]1C[C@](CCO)(/N=N/c2ccncn2)CO1:

conformer: shape | energy above the lowest (kcal/mol)
- 1: O1-S2-C4-C5 -155°; O1-S2-C9-C10 69°; C10-C11-C12-C13 -54°; C11-C12-C13-O14 -46°; C12-C13-O14-H34 -47° | 0.00
- 2: O1-S2-C4-C5 -153°; O1-S2-C9-C10 69°; C10-C11-C12-C13 -168°; C11-C12-C13-O14 90°; C12-C13-O14-H34 -71°; hydrogen bond O14-H···N22 2.15 Å | 0.92
- 3: O1-S2-C4-C5 9°; O1-S2-C9-C10 70°; C10-C11-C12-C13 -178°; C11-C12-C13-O14 -62°; C12-C13-O14-H34 -73° | 1.74
- 4: O1-S2-C4-C5 8°; O1-S2-C9-C10 71°; C10-C11-C12-C13 175°; C11-C12-C13-O14 179°; C12-C13-O14-H34 65° | 2.51
- 5: O1-S2-C4-C5 -154°; O1-S2-C9-C10 178°; C10-C11-C12-C13 78°; C11-C12-C13-O14 -61°; C12-C13-O14-H34 167° | 2.61

O=S(=O)(c1cncs1)[C@H]1C[C@@](CCO)(/N=N/c2ccncn2)CO1:

- 1: O1-S2-C4-C5 -161°; O1-S2-C9-C10 72°; C10-C11-C12-C13 177°; C11-C12-C13-O14 63°; C12-C13-O14-H34 -176° | 0.00
- 2: O1-S2-C4-C5 -10°; O1-S2-C9-C10 51°; C10-C11-C12-C13 69°; C11-C12-C13-O14 -61°; C12-C13-O14-H34 -178° | 0.45
- 3: O1-S2-C4-C5 -135°; O1-S2-C9-C10 -179°; C10-C11-C12-C13 178°; C11-C12-C13-O14 65°; C12-C13-O14-H34 -174° | 0.56
- 4: O1-S2-C4-C5 -137°; O1-S2-C9-C10 179°; C10-C11-C12-C13 -177°; C11-C12-C13-O14 178°; C12-C13-O14-H34 178° | 1.61
- 5: O1-S2-C4-C5 10°; O1-S2-C9-C10 71°; C10-C11-C12-C13 -62°; C11-C12-C13-O14 178°; C12-C13-O14-H34 178° | 1.85

COC/C=C/C(C=O)C=O:

- 1: C1-O2-C3-C4 180°; O2-C3-C4-C5 0°; C4-C5-C6-C7 -34°; C5-C6-C7-O8 115°; C5-C6-C9-O10 113° | 0.00
- 2: C1-O2-C3-C4 179°; O2-C3-C4-C5 -2°; C4-C5-C6-C7 123°; C5-C6-C7-O8 -121°; C5-C6-C9-O10 -117° | 0.16
- 3: C1-O2-C3-C4 -73°; O2-C3-C4-C5 118°; C4-C5-C6-C7 -105°; C5-C6-C7-O8 -116°; C5-C6-C9-O10 -3° | 0.33
- 4: C1-O2-C3-C4 178°; O2-C3-C4-C5 128°; C4-C5-C6-C7 -134°; C5-C6-C7-O8 2°; C5-C6-C9-O10 116° | 0.55
- 5: C1-O2-C3-C4 -177°; O2-C3-C4-C5 -127°; C4-C5-C6-C7 -92°; C5-C6-C7-O8 -111°; C5-C6-C9-O10 -124° | 0.83

COC/C=C\C(C=O)C=O:

- 1: C1-O2-C3-C4 171°; O2-C3-C4-C5 -31°; C4-C5-C6-C7 -49°; C5-C6-C7-O8 -23°; C5-C6-C9-O10 -180° | 0.00
- 2: C1-O2-C3-C4 179°; O2-C3-C4-C5 8°; C4-C5-C6-C7 155°; C5-C6-C7-O8 -1°; C5-C6-C9-O10 -124° | 1.72
- 3: C1-O2-C3-C4 -177°; O2-C3-C4-C5 -105°; C4-C5-C6-C7 177°; C5-C6-C7-O8 6°; C5-C6-C9-O10 -170° | 2.51
- 4: C1-O2-C3-C4 -180°; O2-C3-C4-C5 -28°; C4-C5-C6-C7 93°; C5-C6-C7-O8 116°; C5-C6-C9-O10 126° | 2.74

CO[C@H](F)c1nsc(C=O)n1:

- 1: C1-O2-C3-F4 -69°; O2-C3-C5-N6 -118°; S7-C8-C9-O10 1° | 0.00
- 2: C1-O2-C3-F4 -69°; O2-C3-C5-N6 79°; S7-C8-C9-O10 -1° | 0.75
- 3: C1-O2-C3-F4 64°; O2-C3-C5-N6 -102°; S7-C8-C9-O10 1° | 0.99
- 4: C1-O2-C3-F4 -160°; O2-C3-C5-N6 -109°; S7-C8-C9-O10 0° | 3.08
- 5: C1-O2-C3-F4 -164°; O2-C3-C5-N6 73°; S7-C8-C9-O10 -1° | 4.11

16
CO[C@H](F)c1nsc(C=O)n1 conformer 1, 0.00 kcal/mol
C 0.774 0.680 2.942
O 0.203 0.227 1.719
C 1.042 0.380 0.653
F 1.219 1.723 0.365
C 0.430 -0.291 -0.539
N 1.062 -1.292 -1.114
S 0.144 -1.820 -2.368
C -1.060 -0.645 -2.058
C -2.296 -0.499 -2.858
O -2.549 -1.227 -3.788
N -0.771 0.117 -1.033
H 1.735 0.192 3.117
H 0.078 0.404 3.726
H 0.908 1.760 2.929
H 2.038 -0.028 0.846
H -2.956 0.319 -2.539

16
CO[C@H](F)c1nsc(C=O)n1 conformer 2, 0.75 kcal/mol
C 2.185 2.152 -0.713
O 1.231 1.426 0.055
C 0.145 1.035 -0.680
F -0.620 2.127 -1.031
C -0.674 0.096 0.160
N -1.482 0.541 1.098
S -2.167 -0.755 1.827
C -1.327 -1.853 0.825
C -1.458 -3.323 0.906
O -2.172 -3.863 1.717
N -0.550 -1.244 -0.040
H 3.036 2.324 -0.063
H 2.499 1.568 -1.581
H 1.773 3.104 -1.041
H 0.439 0.545 -1.612
H -0.857 -3.879 0.174

16
CO[C@H](F)c1nsc(C=O)n1 conformer 3, 0.99 kcal/mol
C -2.258 0.011 -0.666
O -1.579 0.968 -1.479
C -0.255 0.718 -1.720
F -0.106 -0.451 -2.439
C 0.602 0.598 -0.482
N 1.366 1.616 -0.140
S 2.162 1.218 1.238
C 1.427 -0.323 1.291
C 1.686 -1.327 2.346
O 2.438 -1.113 3.266
N 0.602 -0.523 0.292
H -3.313 0.241 -0.764
H -2.066 -1.001 -1.015
H -1.958 0.101 0.377
H 0.110 1.541 -2.328
H 1.142 -2.274 2.223

16
CO[C@H](F)c1nsc(C=O)n1 conformer 4, 3.08 kcal/mol
C -0.695 -1.456 2.153
O -0.771 -1.803 0.779
C -1.421 -0.842 0.027
F -1.828 -1.451 -1.116
C -0.503 0.300 -0.328
N -0.673 1.473 0.245
S 0.507 2.481 -0.295
C 1.180 1.256 -1.282
C 2.367 1.450 -2.145
O 2.952 2.504 -2.206
N 0.531 0.123 -1.196
H -0.214 -2.289 2.654
H -0.106 -0.551 2.307
H -1.694 -1.306 2.569
H -2.298 -0.451 0.553
H 2.666 0.562 -2.719

CN(C)c1cccc(NCC(C)(C)C)c1:

- 1: C1-N2-C4-C5 -17°; C7-C8-N9-C10 -164°; C8-N9-C10-C11 176°; N9-C10-C11-C12 60° | 0.00
- 2: C1-N2-C4-C5 -164°; C7-C8-N9-C10 17°; C8-N9-C10-C11 178°; N9-C10-C11-C12 -62° | 0.15
- 3: C1-N2-C4-C5 -133°; C7-C8-N9-C10 -164°; C8-N9-C10-C11 177°; N9-C10-C11-C12 -60° | 0.34
- 4: C1-N2-C4-C5 20°; C7-C8-N9-C10 162°; C8-N9-C10-C11 -86°; N9-C10-C11-C12 -59° | 0.46
- 5: C1-N2-C4-C5 21°; C7-C8-N9-C10 -25°; C8-N9-C10-C11 -84°; N9-C10-C11-C12 -60° | 0.51